**Reaction enthalpies from bond strengths (computed, gas phase, 298.15 K, bond dissociation enthalpies in kcal/mol, ±0.6 kcal/mol)**

CC(CC[N+](=O)[O-])C(=O)O + BrBr → Br + O=C(O)C(CBr)CC[N+](=O)[O-]; broken H-C in CC(CC[N+](=O)[O-])C(=O)O 102.5, Br-Br in BrBr 46.0; formed H-Br in Br 87.2, C-Br in O=C(O)C(CBr)CC[N+](=O)[O-] 70.5; ΔH 148.5 - 157.7 = -9.2 kcal/mol

COP(=O)(O)OCc1ccccc1 + Cl → ClCc1ccccc1 + COP(=O)(O)O; broken C-O in COP(=O)(O)OCc1ccccc1 80.3, Cl-H in Cl 103.0; formed C-Cl in ClCc1ccccc1 71.6, O-H in COP(=O)(O)O 114.3; ΔH 183.3 - 185.9 = -2.6 kcal/mol